A relaxed molecule: calculated positions (Å); atoms in no particular order

atom  x (Å)   y (Å)   z (Å)
C1    2.945   1.433   1.577
H2    2.633   2.743   4.684
C3    -1.320  -2.712  -2.155
H4    -0.827  0.223   0.461
H5    -2.551  -1.392  -0.499
C6    -2.039  -3.722  -1.662
H7    -0.248  -2.695  -1.992
H8    -2.446  0.504   -2.536
H9    -0.426  1.684   1.896
H10   0.114   0.325   -2.435
C11   1.594   1.327   1.237
C12   -1.961  -0.298  -1.975
O13   2.100   0.720   -0.984
C14   2.342   2.349   3.721
O15   -2.777  -0.521  -0.845
C16   3.317   1.935   2.815
C17   1.247   0.797   -0.116
H18   4.363   2.008   3.076
C19   -0.151  0.364   -0.368
H20   -1.338  -1.310  -3.771
H21   3.684   1.118   0.856
H22   0.240   2.586   4.082
C23   -1.917  -1.543  -2.876
C24   0.623   1.741   2.149
C25   0.998   2.257   3.385
H26   -3.110  -3.768  -1.810
H27   -2.938  -1.774  -3.179
C28   -0.578  0.156   -1.615
H29   -1.574  -4.533  -1.121

Bonds of each atom but hydrogen, with their lengths:
C1: C11 1.397, C16 1.387, H21 1.079
C3: C6 1.334, H7 1.084, C23 1.498
C6: C3 1.334, H26 1.082, H29 1.080
C11: C1 1.397, C17 1.494, C24 1.395
C12: H8 1.092, O15 1.412, C23 1.537, C28 1.499
O13: C17 1.219
C14: H2 1.080, C16 1.394, C25 1.388
O15: H5 0.964, C12 1.412
C16: C1 1.387, C14 1.394, H18 1.081
C17: C11 1.494, O13 1.219, C19 1.485
C19: H4 1.079, C17 1.485, C28 1.334
C23: C3 1.498, C12 1.537, H20 1.091, H27 1.090
C24: H9 1.081, C11 1.395, C25 1.391
C25: C14 1.388, H22 1.081, C24 1.391
C28: H10 1.086, C12 1.499, C19 1.334

Double bonds: C3=C6, O13=C17, C19=C28
Aromatic bonds: C1:C11, C1:C16, C11:C24, C14:C16, C14:C25, C24:C25

SMILES: C=CC[C@@H](O)/C=C/C(=O)c1ccccc1

Atoms in the order of the SMILES: C6, C3, C23, C12, O15, C28, C19, C17, O13, C11, C1, C16, C14, C25, C24